Bond strengths (calculated, gas phase, 298.15 K, machine-learned potential, ±0.5 kcal/mol):

NCc1ccnc(S)n1

bond: radicals formed; bond dissociation enthalpy (kcal/mol)
- C-N: amino radical, [NH2] + [CH2]c1ccnc(S)n1; 76.0
- C-C: [CH2]N + Sc1n[c]ccn1; 92.9
- C-S: NCc1ccn[c]n1 + sulfanyl radical, [SH]; 87.0
- N-H: [NH]Cc1ccnc(S)n1 + hydrogen atom, [H]; 99.7
- C-H: N[CH]c1ccnc(S)n1 + hydrogen atom, [H]; 79.5
- C-H: NCc1[c]cnc(S)n1 + hydrogen atom, [H]; 115.0
- C-H: NCc1c[c]nc(S)n1 + hydrogen atom, [H]; 107.0
- S-H: NCc1ccnc([S])n1 + hydrogen atom, [H]; 89.5

C#CCC(=O)C=O

- C-C: [C]#C + [CH2]C(=O)C=O; 115.4
- C-C: C#C[CH2] + O=[C]C=O; 70.0
- C-C: C#CC[C]=O + formyl radical, [CH]=O; 72.5
- C-H: [C]#CCC(=O)C=O + hydrogen atom, [H]; 133.8
- C-H: C#C[CH]C(=O)C=O + hydrogen atom, [H]; 83.4
- C-H: C#CCC(=O)[C]=O + hydrogen atom, [H]; 87.6

NC=C(O)C1CC1

- C-N: amino radical, [NH2] + [CH]=C(O)C1CC1; 102.9
- C-O: NC=[C]C1CC1 + hydroxyl radical, [OH]; 108.4
- C-C: NC=[C]O + [CH]1CC1; 113.2
- N-H: [NH]C=C(O)C1CC1 + hydrogen atom, [H]; 77.5
- C-H: N[C]=C(O)C1CC1 + hydrogen atom, [H]; 107.2
- O-H: NC=C([O])C1CC1 + hydrogen atom, [H]; 66.6
- C-H: NC=C(O)[C]1CC1 + hydrogen atom, [H]; 93.8
- C-H: NC=C(O)C1[CH]C1 + hydrogen atom, [H]; 109.6

COC1CCN(C)CC1

- C-O: methyl radical, [CH3] + CN1CCC([O])CC1; 83.6
- C-O: methoxy radical, C[O] + CN1CC[CH]CC1; 86.6
- C-N: COC1CC[N]CC1 + methyl radical, [CH3]; 80.6
- C-H: [CH2]OC1CCN(C)CC1 + hydrogen atom, [H]; 95.4
- C-H: CO[C]1CCN(C)CC1 + hydrogen atom, [H]; 95.2
- C-H: COC1[CH]CN(C)CC1 + hydrogen atom, [H]; 101.1
- C-H: COC1C[CH]N(C)CC1 + hydrogen atom, [H]; 92.1
- C-H: [CH2]N1CCC(OC)CC1 + hydrogen atom, [H]; 92.8

CN=C(C)C1CO1

- C-N: methyl radical, [CH3] + CC(=[N])C1CO1; 73.9
- C-C: CN=[C]C1CO1 + methyl radical, [CH3]; 89.4
- C-C: C[C]=NC + [CH]1CO1; 93.0
- C-H: [CH2]N=C(C)C1CO1 + hydrogen atom, [H]; 86.3
- C-H: [CH2]C(=NC)C1CO1 + hydrogen atom, [H]; 91.5
- C-H: CN=C(C)[C]1CO1 + hydrogen atom, [H]; 96.5
- C-H: CN=C(C)C1[CH]O1 + hydrogen atom, [H]; 103.6

C=Cc1cc(CN)no1

- C-C: vinyl radical, [CH]=C + NCc1c[c]on1; 124.1
- C-C: C=Cc1c[c]no1 + [CH2]N; 101.5
- C-N: [CH2]c1cc(C=C)on1 + amino radical, [NH2]; 76.3
- C-H: [CH]=Cc1cc(CN)no1 + hydrogen atom, [H]; 112.9
- C-H: C=[C]c1cc(CN)no1 + hydrogen atom, [H]; 105.9
- C-H: C=Cc1[c]c(CN)no1 + hydrogen atom, [H]; 121.2
- C-H: C=Cc1cc([CH]N)no1 + hydrogen atom, [H]; 83.4
- N-H: C=Cc1cc(C[NH])no1 + hydrogen atom, [H]; 100.6

CC(=O)OCC=NCF

- C-C: methyl radical, [CH3] + O=[C]OCC=NCF; 95.5
- C-O: acetyl radical, C[C]=O + [O]CC=NCF; 100.1
- C-O: CC([O])=O + [CH2]C=NCF; 76.3
- C-C: [CH2]OC(C)=O + [CH]=NCF; 91.1
- C-N: CC(=O)OCC=[N] + [CH2]F; 81.9
- C-F: [CH2]N=CCOC(C)=O + fluorine atom, [F]; 104.7
- C-H: [CH2]C(=O)OCC=NCF + hydrogen atom, [H]; 98.8
- C-H: CC(=O)O[CH]C=NCF + hydrogen atom, [H]; 86.2
- C-H: CC(=O)OC[C]=NCF + hydrogen atom, [H]; 99.9
- C-H: CC(=O)OCC=N[CH]F + hydrogen atom, [H]; 85.6

CC(C=O)C(F)F

- C-C: methyl radical, [CH3] + O=C[CH]C(F)F; 84.2
- C-C: C[CH]C(F)F + formyl radical, [CH]=O; 81.4
- C-C: C[CH]C=O + F[CH]F; 82.7
- C-F: CC([CH]F)C=O + fluorine atom, [F]; 120.0
- C-H: [CH2]C(C=O)C(F)F + hydrogen atom, [H]; 102.6
- C-H: C[C](C=O)C(F)F + hydrogen atom, [H]; 89.5
- C-H: CC([C]=O)C(F)F + hydrogen atom, [H]; 89.4
- C-H: CC(C=O)[C](F)F + hydrogen atom, [H]; 101.2